## Geometry and vibrations (computed, gas phase, Å, at the energy minimum)

### CSc1cc(C#Cc2ccccc2)c[nH]1, C13H11NS

Harmonic vibrations (cm^-1): 14, 33, 40, 64, 100, 127, 154, 160, 242, 286, 292, 340, 407, 448, 464, 491, 527, 537, 553, 620, 631, 644, 662, 701, 719, 767, 781, 811, 838, 856, 930, 967, 975, 987, 988, 994, 1004, 1016, 1048, 1097, 1111, 1133, 1173, 1196, 1216, 1235, 1306, 1351, 1352, 1360, 1384, 1448, 1473, 1476, 1490, 1496, 1531, 1599, 1618, 1650, 2282, 3051, 3147, 3153, 3182, 3190, 3199, 3205, 3211, 3264, 3272, 3674
Zero-point energy: 531 kJ/mol
Entropy at 298.15 K (vibrations below 60 cm^-1 counted as 60): 501.4 J/(mol K)
Rotational constants (GHz): 2.104, 0.158, 0.151

26
C13H11NS
H -2.7539 -2.8459 -3.6303
C 4.4631 1.1092 2.9260
H 5.3902 1.2655 3.4587
C -0.1903 0.3285 0.2291
N -3.2518 0.4525 -1.6451
H 1.8689 2.8413 1.5920
S -4.3812 -1.9936 -2.0653
H 4.6600 -1.0285 2.8823
C 4.0523 -0.1800 2.6016
C 2.4845 1.9998 1.8761
C -2.1946 1.0756 -1.0599
H -1.6693 -2.1178 -0.4171
C 2.0660 0.7056 1.5444
C -3.7195 -2.3554 -3.7120
C -3.1648 -0.9090 -1.4570
C -1.3974 0.1049 -0.4800
C 3.6755 2.1966 2.5615
H 2.5418 -1.3832 1.6583
C 0.8449 0.5000 0.8350
H -4.4308 -3.0275 -4.1877
C -2.0207 -1.1515 -0.7331
H -3.6326 -1.4480 -4.3028
C 2.8634 -0.3840 1.9149
H 3.9892 3.2003 2.8108
H -2.0754 2.1436 -1.0870
H -4.0174 0.9010 -2.1135

### C=C[C@@H](Cl)C[C@@H](C=C)C(=O)O, C8H11ClO2

Harmonic vibrations (cm^-1): 29, 40, 63, 70, 101, 112, 217, 243, 265, 276, 326, 363, 400, 483, 510, 596, 632, 637, 678, 732, 766, 842, 941, 948, 950, 962, 991, 1013, 1019, 1071, 1118, 1140, 1164, 1181, 1220, 1269, 1283, 1304, 1321, 1323, 1342, 1395, 1420, 1459, 1465, 1470, 1691, 1692, 1804, 3048, 3092, 3103, 3119, 3146, 3149, 3155, 3165, 3243, 3245, 3768
Zero-point energy: 464 kJ/mol
Entropy at 298.15 K (vibrations below 60 cm^-1 counted as 60): 467.7 J/(mol K)
Rotational constants (GHz): 1.271, 0.564, 0.534

22
C8H11ClO2
C -0.8957 0.2697 -1.2389
O -1.1480 -0.1797 2.7953
H -1.5433 0.5298 3.3177
C 0.2226 -0.5916 0.9071
C 0.3991 -0.0532 -0.5102
H -1.4838 0.9914 -0.6778
H 0.9640 -0.7845 -1.0900
H -0.1213 0.0906 -3.2845
C -0.6487 0.7670 -2.6218
C -0.5025 0.4130 1.7762
H -0.8070 2.3175 -4.0361
Cl -1.9223 -1.2177 -1.3412
H -0.3625 -1.5101 0.8961
C 1.9420 -2.0768 1.9572
H 2.2362 -0.0277 1.6169
H 2.9199 -2.2357 2.3870
C 1.5625 -0.8740 1.5337
H 1.2813 -2.9301 1.8854
C -1.0237 1.9751 -3.0353
H 0.9819 0.8694 -0.4729
H -1.5558 2.6506 -2.3789
O -0.4947 1.6071 1.6151

### CO/C=C/SC, C4H8OS

Harmonic vibrations (cm^-1): 43, 76, 135, 159, 189, 218, 326, 414, 470, 729, 809, 871, 940, 974, 992, 1032, 1172, 1184, 1239, 1276, 1339, 1354, 1474, 1481, 1490, 1506, 1514, 1679, 3026, 3045, 3096, 3137, 3145, 3155, 3163, 3168
Zero-point energy: 299 kJ/mol
Entropy at 298.15 K (vibrations below 60 cm^-1 counted as 60): 376.1 J/(mol K)
Rotational constants (GHz): 10.419, 1.079, 1.052

14
C4H8OS
C -1.6126 2.0593 1.3105
S 0.2105 -1.9540 -1.0327
C 2.0057 -2.0892 -0.9012
H -2.5425 1.5159 1.4846
C 0.0252 -0.2185 -0.9115
H 2.4894 -1.5186 -1.6908
H 0.4457 0.4120 -1.6852
H 2.3480 -1.7442 0.0711
O -0.9993 1.6351 0.1034
H 2.2536 -3.1415 -1.0221
C -0.7127 0.3126 0.0670
H -1.8283 3.1156 1.1940
H -1.1398 -0.3007 0.8537
H -0.9429 1.9161 2.1593

### CO/C=C\SC, C4H8OS

Harmonic vibrations (cm^-1): 13, 53, 119, 168, 179, 252, 346, 467, 666, 686, 746, 791, 873, 977, 986, 1021, 1156, 1184, 1200, 1286, 1355, 1379, 1479, 1482, 1494, 1504, 1514, 1684, 3022, 3048, 3089, 3138, 3150, 3159, 3164, 3209
Zero-point energy: 299 kJ/mol
Entropy at 298.15 K (vibrations below 60 cm^-1 counted as 60): 374.9 J/(mol K)
Rotational constants (GHz): 11.094, 1.251, 1.149

14
C4H8OS
H 3.0402 1.3879 -0.8720
H -3.2159 -0.3856 1.7228
C 2.1666 1.6760 -1.4518
H 2.0913 1.0644 -2.3475
H 1.5935 -0.7170 -0.4397
H 2.2624 2.7192 -1.7414
S 0.6683 1.5477 -0.4596
H -2.1507 -1.7853 1.9673
C -2.4557 -1.0083 1.2636
C -0.2702 -0.8169 0.4915
O -1.3664 -0.1592 0.9483
C 0.7137 -0.1693 -0.1364
H -0.2175 -1.8805 0.6918
H -2.8596 -1.4731 0.3632

### Nc1ccc(F)o1, C4H4FNO

Harmonic vibrations (cm^-1): 146, 225, 307, 330, 503, 601, 635, 651, 704, 747, 777, 799, 987, 1009, 1019, 1124, 1255, 1284, 1332, 1434, 1630, 1690, 1696, 3268, 3291, 3540, 3647
Zero-point energy: 207 kJ/mol
Entropy at 298.15 K (vibrations below 60 cm^-1 counted as 60): 323.6 J/(mol K)
Rotational constants (GHz): 6.604, 2.207, 1.659

11
C4H4FNO
C -0.8953 -0.2862 -0.3843
H 1.9531 0.6303 -1.6147
H 0.9112 -0.3795 -2.4076
H -1.5698 -0.5540 -1.1768
O 0.9762 0.2700 0.7102
H -2.1732 -0.1732 1.4973
C -0.0529 0.2480 1.5828
N 1.3606 -0.1828 -1.5280
F 0.2758 0.5765 2.8113
C -1.2197 -0.0892 1.0118
C 0.4339 -0.0598 -0.5019

### NC(=O)C=C=CCS, C5H7NOS

Harmonic vibrations (cm^-1): 28, 55, 106, 158, 203, 259, 332, 336, 392, 487, 530, 569, 602, 660, 723, 799, 824, 894, 905, 972, 1047, 1104, 1128, 1204, 1266, 1289, 1370, 1431, 1477, 1622, 1762, 2011, 2701, 3077, 3139, 3163, 3194, 3595, 3730
Zero-point energy: 294 kJ/mol
Entropy at 298.15 K (vibrations below 60 cm^-1 counted as 60): 402.4 J/(mol K)
Rotational constants (GHz): 3.796, 0.723, 0.637

15
C5H7NOS
H 2.2139 -0.4244 -1.5522
C 1.1886 -0.2744 -1.2439
N -0.9723 0.6100 -1.8929
C 0.7443 -0.6931 -0.0846
O 0.8130 0.8908 -3.2608
C 0.3369 0.4507 -2.2331
C 0.2346 -1.0469 1.0668
H -1.5831 0.9704 -2.6028
H 0.8823 0.7122 2.1080
C 0.2315 -0.1433 2.2628
H -0.2313 -2.0198 1.1708
S -1.4434 0.4268 2.6857
H -1.6214 1.1577 1.5794
H 0.5728 -0.6789 3.1472
H -1.3667 0.0623 -1.1503